**Reaction enthalpies from bond strengths, calculated (gas phase, 298.15 K, bond dissociation enthalpies in kcal/mol, machine-learned potential, ±0.5 kcal/mol)**

Fc1ccc(CC(F)Br)cc1 + hydrogen ([H][H]) -> hydrogen bromide (Br) + FCCc1ccc(F)cc1
Broken: Br-C in Fc1ccc(CC(F)Br)cc1 70.7, H-H in hydrogen ([H][H]) 104.1
Formed: Br-H in hydrogen bromide (Br) 87.2, C-H in FCCc1ccc(F)cc1 99.8
ΔH = 174.8 - 187.0 = -12.2 kcal/mol

N#CC(Br)CO + ammonia (N) -> NCO + N#CCBr
Broken: C-C in N#CC(Br)CO 79.6, N-H in ammonia (N) 107.2
Formed: C-N in NCO 88.1, C-H in N#CCBr 91.7
ΔH = 186.8 - 179.8 = 7.0 kcal/mol

N#CCC(Br)CCl + chloromethane (CCl) -> CCC#N + ClCC(Cl)Br
Broken: C-C in N#CCC(Br)CCl 80.7, C-Cl in chloromethane (CCl) 83.6
Formed: C-C in CCC#N 83.7, C-Cl in ClCC(Cl)Br 78.1
ΔH = 164.3 - 161.8 = 2.5 kcal/mol